**Computed conformers (gas phase, atoms numbered as in the SMILES, hydrogens last, from a machine-learned potential, ±0.4 kJ/mol)**

CS(=O)(=O)c1c(Cc2cnno2)cnnc1O

conformer,shape,energy above the lowest (kJ/mol)
1,C1-S2-C5-C6 93°; C5-C6-C7-C8 -72°; C6-C7-C8-C9 128°; N15-C16-O17-H25 168°; hydrogen bond O17-H···O4 1.77 Å,0.00
2,C1-S2-C5-C6 117°; C5-C6-C7-C8 -81°; C6-C7-C8-C9 109°; N15-C16-O17-H25 2°,0.36
3,C1-S2-C5-C6 -117°; C5-C6-C7-C8 70°; C6-C7-C8-C9 -178°; N15-C16-O17-H25 -2°,3.31
4,C1-S2-C5-C6 -174°; C5-C6-C7-C8 105°; C6-C7-C8-C9 -94°; N15-C16-O17-H25 0°,4.93
5,C1-S2-C5-C6 -158°; C5-C6-C7-C8 100°; C6-C7-C8-C9 -104°; N15-C16-O17-H25 -1°,5.11

CC(=O)NC(=O)C(=O)C(F)F

conformer,shape,energy above the lowest (kJ/mol)
1,C1-C2-N4-C5 2°; C2-N4-C5-O6 1°; N4-C5-C7-O8 -9°; C5-C7-C9-F10 -72°,0.00
2,C1-C2-N4-C5 -180°; C2-N4-C5-O6 -176°; N4-C5-C7-O8 103°; C5-C7-C9-F10 8°,10.40
3,C1-C2-N4-C5 -179°; C2-N4-C5-O6 -170°; N4-C5-C7-O8 88°; C5-C7-C9-F10 148°,15.97
4,C1-C2-N4-C5 180°; C2-N4-C5-O6 0°; N4-C5-C7-O8 8°; C5-C7-C9-F10 75°,17.13

Cc1nnc(/C=N/O)[nH]1

conformer,shape,energy above the lowest (kJ/mol)
1,N4-C5-C6-N7 -180°; C6-N7-O8-H14 -180°,0.00
2,N4-C5-C6-N7 -1°; C6-N7-O8-H14 -180°,27.22

C[C@H]1CC[C@@H](N)CC1

conformer,shape,energy above the lowest (kJ/mol)
1,C4-C5-N6-H18 -179°; C1 on C2 axial; N6 on C5 equatorial,0.00
2,C4-C5-N6-H18 62°; C1 on C2 axial; N6 on C5 equatorial,1.15
3,C4-C5-N6-H18 -171°,20.09

C[C@H]1CC[C@H](N)CC1

conformer,shape,energy above the lowest (kJ/mol)
1,C4-C5-N6-H18 178°; C1 on C2 equatorial; N6 on C5 equatorial,0.00
2,C4-C5-N6-H18 179°; C1 on C2 axial; N6 on C5 axial,10.81
3,C4-C5-N6-H18 56°; C1 on C2 axial; N6 on C5 axial,13.72
4,C4-C5-N6-H18 53°,25.89
5,C4-C5-N6-H18 62°,28.69

C1CC([C@@H]2C[N@@]2C2CC2)C1

conformer,shape,energy above the lowest (kJ/mol)
1,C2-C3-C4-C5 137°; C5-N6-C7-C8 -110°,0.00
2,C2-C3-C4-C5 -101°; C5-N6-C7-C8 177°,3.31
3,C2-C3-C4-C5 44°; C5-N6-C7-C8 177°,3.77
4,C2-C3-C4-C5 35°; C5-N6-C7-C8 -179°,5.75
5,C2-C3-C4-C5 -105°; C5-N6-C7-C8 177°,6.00